**Bond strengths, calculated (gas phase, 298.15 K, some bonds left out, ±0.4 kcal/mol)**

CC#CC#CCC(=O)O:

bond: radicals formed, bond dissociation enthalpy (kcal/mol)
- C-C: [CH2]C#CC#CC + O=[C]O, 75.7
- C-H: CC#CC#C[CH]C(=O)O + [H], 82.1
- C-H: [CH2]C#CC#CCC(=O)O + [H], 88.6
- C-O: CC#CC#CC[C]=O + [OH], 108.8
- O-H: CC#CC#CCC([O])=O + [H], 109.5
- C-C: [C]#CC#CC + [CH2]C(=O)O, 116.1
- C-C: [CH3] + [C]#CC#CCC(=O)O, 124.9
- C-C: [C]#CC + [C]#CCC(=O)O, 163.2

CS(=O)C1C=COC1:

- C-S: C[S]=O + [CH]1C=COC1, 37.9
- C-S: [CH3] + O=[S]C1C=COC1, 55.0
- C-H: CS(=O)[C]1C=COC1 + [H], 84.6
- C-H: [CH2]S(=O)C1C=COC1 + [H], 100.5
- C-H: CS(=O)C1C=[C]OC1 + [H], 116.3
- C-H: CS(=O)C1[C]=COC1 + [H], 119.5

COCN(C)C:

- C-N: C[N]COC + [CH3], 79.8
- C-N: [CH2]OC + C[N]C, 80.2
- C-O: C[O] + [CH2]N(C)C, 81.2
- C-O: [CH3] + CN(C)C[O], 82.9
- C-H: [CH2]N(C)COC + [H], 92.5
- C-H: CO[CH]N(C)C + [H], 93.4
- C-H: [CH2]OCN(C)C + [H], 95.8

C=CCCC(Cl)SC:

- C-S: C=CCC[CH]Cl + C[S], 71.3
- C-S: C=CCCC([S])Cl + [CH3], 74.9
- C-C: [CH2]C=C + [CH2]C(Cl)SC, 75.8
- C-Cl: C=CCC[CH]SC + [Cl], 78.7
- C-C: [CH2]CC=C + CS[CH]Cl, 84.4
- C-H: C=C[CH]CC(Cl)SC + [H], 86.5
- C-H: C=CCC[C](Cl)SC + [H], 92.2
- C-H: [CH2]SC(Cl)CCC=C + [H], 95.2
- C-H: C=CC[CH]C(Cl)SC + [H], 98.8
- C-C: [CH]=C + [CH2]CC(Cl)SC, 101.2
- C-H: C=[C]CCC(Cl)SC + [H], 107.8
- C-H: [CH]=CCCC(Cl)SC + [H], 111.6

[SiH3]C1C=CC1:

- C-Si: [SiH3] + [CH]1C=CC1, 76.4
- C-H: [SiH3][C]1C=CC1 + [H], 87.3
- C-H: [SiH3]C1[CH]C=C1 + [H], 90.3
- Si-H: [SiH2]C1C=CC1 + [H], 92.3
- C-H: [SiH3]C1C=[C]C1 + [H], 111.5
- C-H: [SiH3]C1[C]=CC1 + [H], 111.6

C=CCCS(=O)(=O)C=C:

- C-S: [CH2]CC=C + C=C[S](=O)=O, 72.3
- C-C: [CH2]C=C + [CH2]S(=O)(=O)C=C, 77.9
- C-S: C=CCC[S](=O)=O + [CH]=C, 79.2
- C-H: C=C[CH]CS(=O)(=O)C=C + [H], 84.9
- C-C: [CH]=C + [CH2]CS(=O)(=O)C=C, 99.8
- C-H: C=CC[CH]S(=O)(=O)C=C + [H], 100.0
- C-H: C=[C]CCS(=O)(=O)C=C + [H], 108.3
- C-H: [CH]=CS(=O)(=O)CCC=C + [H], 111.1
- C-H: C=[C]S(=O)(=O)CCC=C + [H], 111.2
- C-H: [CH]=CCCS(=O)(=O)C=C + [H], 111.3

O=C(C=CO)CO:

- C-H: O=C([CH]O)C=CO + [H], 80.0
- C-C: O=[C]C=CO + [CH2]O, 86.4
- C-O: [CH2]C(=O)C=CO + [OH], 89.4
- O-H: [O]C=CC(=O)CO + [H], 94.8
- O-H: [O]CC(=O)C=CO + [H], 108.2
- C-H: O=C(C=[C]O)CO + [H], 108.5
- C-C: O=[C]CO + [CH]=CO, 109.9
- C-H: O=C([C]=CO)CO + [H], 116.8
- C-O: [CH]=CC(=O)CO + [OH], 119.3

COCC#CCS:

- C-S: [CH2]C#CCOC + [SH], 61.7
- C-O: C[O] + [CH2]C#CCS, 71.9
- C-H: COCC#C[CH]S + [H], 83.8
- C-O: [CH3] + [O]CC#CCS, 84.9
- C-H: CO[CH]C#CCS + [H], 84.9
- S-H: COCC#CC[S] + [H], 87.6
- C-H: [CH2]OCC#CCS + [H], 97.0
- C-C: [C]#CCOC + [CH2]S, 116.4
- C-C: [CH2]OC + [C]#CCS, 119.5